## Computed bond strengths (isolated molecules, 298.15 K, some bonds left out, machine-learned potential, ±0.02 eV)

### CN(C)CCCC(F)(F)F

bond	radicals formed	bond dissociation enthalpy (eV)
C-N	methyl radical, [CH3] + C[N]CCCC(F)(F)F	3.389
C-N	C[N]C + [CH2]CCC(F)(F)F	3.475
C-C	[CH2]N(C)C + [CH2]CC(F)(F)F	3.581
C-H	CN(C)[CH]CCC(F)(F)F + hydrogen atom, [H]	4.009
C-H	[CH2]N(C)CCCC(F)(F)F + hydrogen atom, [H]	4.028
C-C	[CH2]CN(C)C + [CH2]C(F)(F)F	4.054
C-H	CN(C)C[CH]CC(F)(F)F + hydrogen atom, [H]	4.307
C-H	CN(C)CC[CH]C(F)(F)F + hydrogen atom, [H]	4.422
C-C	[CH2]CCN(C)C + F[C](F)F	4.440
C-F	CN(C)CCC[C](F)F + fluorine atom, [F]	5.553

### CN(C)CCCC(N)=O

bond	radicals formed	bond dissociation enthalpy (eV)
C-N	methyl radical, [CH3] + C[N]CCCC(N)=O	3.427
C-N	C[N]C + [CH2]CCC(N)=O	3.547
C-C	[CH2]N(C)C + [CH2]CC(N)=O	3.622
C-C	[CH2]CN(C)C + [CH2]C(N)=O	3.833
C-C	[CH2]CCN(C)C + N[C]=O	3.890
C-H	CN(C)[CH]CCC(N)=O + hydrogen atom, [H]	4.054
C-H	[CH2]N(C)CCCC(N)=O + hydrogen atom, [H]	4.059
C-H	CN(C)CC[CH]C(N)=O + hydrogen atom, [H]	4.149
C-H	CN(C)C[CH]CC(N)=O + hydrogen atom, [H]	4.249
C-N	CN(C)CCC[C]=O + amino radical, [NH2]	4.342
N-H	CN(C)CCCC([NH])=O + hydrogen atom, [H]	4.882

### CN(C)CCCC=O

bond	radicals formed	bond dissociation enthalpy (eV)
C-N	methyl radical, [CH3] + C[N]CCCC=O	3.367
C-N	C[N]C + [CH2]CCC=O	3.470
C-C	[CH2]N(C)C + [CH2]CC=O	3.537
C-C	[CH2]CN(C)C + [CH2]C=O	3.610
C-C	[CH2]CCN(C)C + formyl radical, [CH]=O	3.664
C-H	CN(C)CCC[C]=O + hydrogen atom, [H]	3.874
C-H	CN(C)CC[CH]C=O + hydrogen atom, [H]	3.946
C-H	[CH2]N(C)CCCC=O + hydrogen atom, [H]	4.006
C-H	CN(C)[CH]CCC=O + hydrogen atom, [H]	4.023
C-H	CN(C)C[CH]CC=O + hydrogen atom, [H]	4.296

### CN(C)CCCCN

bond	radicals formed	bond dissociation enthalpy (eV)
C-N	methyl radical, [CH3] + C[N]CCCCN	3.383
C-N	C[N]C + [CH2]CCCN	3.447
C-C	[CH2]N(C)C + [CH2]CCN	3.507
C-C	[CH2]CCN(C)C + [CH2]N	3.554
C-N	[CH2]CCCN(C)C + amino radical, [NH2]	3.710
C-C	[CH2]CN(C)C + [CH2]CN	3.862
C-H	CN(C)[CH]CCCN + hydrogen atom, [H]	3.999
C-H	CN(C)CCC[CH]N + hydrogen atom, [H]	4.017
C-H	[CH2]N(C)CCCCN + hydrogen atom, [H]	4.017
C-H	CN(C)C[CH]CCN + hydrogen atom, [H]	4.259
N-H	CN(C)CCCC[NH] + hydrogen atom, [H]	4.299
C-H	CN(C)CC[CH]CN + hydrogen atom, [H]	4.304

### CN(C)CCCCO

bond	radicals formed	bond dissociation enthalpy (eV)
C-N	methyl radical, [CH3] + C[N]CCCCO	3.470
C-N	C[N]C + [CH2]CCCO	3.598
C-C	[CH2]N(C)C + [CH2]CCO	3.665
C-C	[CH2]CCN(C)C + [CH2]O	3.896
C-C	[CH2]CN(C)C + [CH2]CO	4.015
C-H	CN(C)CCC[CH]O + hydrogen atom, [H]	4.016
C-H	[CH2]N(C)CCCCO + hydrogen atom, [H]	4.106
C-H	CN(C)[CH]CCCO + hydrogen atom, [H]	4.146
C-H	CN(C)C[CH]CCO + hydrogen atom, [H]	4.230
C-O	[CH2]CCCN(C)C + hydroxyl radical, [OH]	4.237
C-H	CN(C)CC[CH]CO + hydrogen atom, [H]	4.275
O-H	CN(C)CCCC[O] + hydrogen atom, [H]	4.674

### CN(C)CCCCc1ccccc1

bond	radicals formed	bond dissociation enthalpy (eV)
C-C	[CH2]CCN(C)C + benzyl radical, [CH2]c1ccccc1	3.369
C-N	methyl radical, [CH3] + C[N]CCCCc1ccccc1	3.396
C-N	C[N]C + [CH2]CCCc1ccccc1	3.447
C-C	[CH2]N(C)C + [CH2]CCc1ccccc1	3.529
C-H	CN(C)CCC[CH]c1ccccc1 + hydrogen atom, [H]	3.851
C-C	[CH2]CN(C)C + [CH2]Cc1ccccc1	3.895
C-H	CN(C)[CH]CCCc1ccccc1 + hydrogen atom, [H]	3.985
C-H	[CH2]N(C)CCCCc1ccccc1 + hydrogen atom, [H]	3.998
C-H	CN(C)C[CH]CCc1ccccc1 + hydrogen atom, [H]	4.250
C-H	CN(C)CC[CH]Cc1ccccc1 + hydrogen atom, [H]	4.298
C-C	[CH2]CCCN(C)C + phenyl radical, [c]1ccccc1	4.476
C-H	CN(C)CCCCc1c[c]ccc1 + hydrogen atom, [H]	4.874
C-H	CN(C)CCCCc1[c]cccc1 + hydrogen atom, [H]	4.880
C-H	CN(C)CCCCc1cc[c]cc1 + hydrogen atom, [H]	4.894

### CN(C)CCCN(C)C

bond	radicals formed	bond dissociation enthalpy (eV)
C-N	methyl radical, [CH3] + C[N]CCCN(C)C	3.357
C-N	C[N]C + [CH2]CCN(C)C	3.436
C-C	[CH2]N(C)C + [CH2]CN(C)C	3.499
C-H	CN(C)[CH]CCN(C)C + hydrogen atom, [H]	3.998
C-H	[CH2]N(C)CCCN(C)C + hydrogen atom, [H]	4.006
C-H	CN(C)C[CH]CN(C)C + hydrogen atom, [H]	4.277

### CN(C)CCCOO

bond	radicals formed	bond dissociation enthalpy (eV)
O-O	CN(C)CCC[O] + hydroxyl radical, [OH]	2.071
C-O	[CH2]CCN(C)C + [O]O	3.234
C-N	methyl radical, [CH3] + C[N]CCCOO	3.393
C-N	C[N]C + [CH2]CCOO	3.621
C-C	[CH2]N(C)C + [CH2]COO	3.734
O-H	CN(C)CCCO[O] + hydrogen atom, [H]	3.850
C-H	CN(C)[CH]CCOO + hydrogen atom, [H]	4.060
C-H	[CH2]N(C)CCCOO + hydrogen atom, [H]	4.121
C-H	CN(C)C[CH]COO + hydrogen atom, [H]	4.306